# Calculated bond strengths of NCCC(=S)OCc1ccc(N)cc1 (isolated molecules, 298.15 K, ±0.6 kcal/mol)

| bond | radicals formed | bond dissociation enthalpy (kcal/mol) |
| --- | --- | --- |
| C-N | [NH2] + [CH2]CC(=S)OCc1ccc(N)cc1 | 86.3 |
| C-C | [CH2]N + [CH2]C(=S)OCc1ccc(N)cc1 | 72.3 |
| C-C | [CH2]CN + Nc1ccc(CO[C]=S)cc1 | 89.2 |
| C-O | NCC[C]=S + Nc1ccc(C[O])cc1 | 95.6 |
| C-O | NCCC([O])=S + [CH2]c1ccc(N)cc1 | 51.4 |
| C-C | [CH2]OC(=S)CCN + Nc1cc[c]cc1 | 103.4 |
| C-N | NCCC(=S)OCc1cc[c]cc1 + [NH2] | 104.7 |
| N-H | [NH]CCC(=S)OCc1ccc(N)cc1 + [H] | 100.1 |
| C-H | N[CH]CC(=S)OCc1ccc(N)cc1 + [H] | 90.4 |
| C-H | NC[CH]C(=S)OCc1ccc(N)cc1 + [H] | 88.4 |
| C-H | NCCC(=S)O[CH]c1ccc(N)cc1 + [H] | 86.4 |
| C-H | NCCC(=S)OCc1[c]cc(N)cc1 + [H] | 112.8 |
| C-H | NCCC(=S)OCc1c[c]c(N)cc1 + [H] | 113.2 |
| N-H | [NH]c1ccc(COC(=S)CCN)cc1 + [H] | 91.1 |